## Bond dissociation enthalpies, calculated (isolated molecules, 298.15 K, machine-learned potential, ±0.6 kcal/mol)

### CP(C)CC1OCCC1F

| bond | radicals formed | bond dissociation enthalpy (kcal/mol) |
| --- | --- | --- |
| C-F | CP(C)CC1[CH]CCO1 + [F] (fluorine atom) | 113.5 |
| C-H | CP(C)CC1OCC[C]1F + [H] (hydrogen atom) | 101.2 |
| C-H | CP(C)CC1OC[CH]C1F + [H] (hydrogen atom) | 100.4 |
| C-H | [CH2]P(C)CC1OCCC1F + [H] (hydrogen atom) | 97.3 |
| C-H | CP(C)[CH]C1OCCC1F + [H] (hydrogen atom) | 95.6 |
| C-H | CP(C)CC1O[CH]CC1F + [H] (hydrogen atom) | 95.5 |
| C-H | CP(C)C[C]1OCCC1F + [H] (hydrogen atom) | 91.1 |
| C-C | [CH2]P(C)C + FC1[CH]OCC1 | 79.7 |
| C-P | [CH3] (methyl radical) + C[P]CC1OCCC1F | 75.3 |
| C-P | C[P]C + [CH2]C1OCCC1F | 74.4 |

### CP(C)CCS(=O)(=O)C1CC(CCO)c2cnoc21

| bond | radicals formed | bond dissociation enthalpy (kcal/mol) |
| --- | --- | --- |
| C-H | CP(C)CCS(=O)(=O)C1CC(CCO)c2[c]noc21 + [H] (hydrogen atom) | 116.7 |
| O-H | CP(C)CCS(=O)(=O)C1CC(CC[O])c2cnoc21 + [H] (hydrogen atom) | 106.4 |
| C-H | CP(C)CCS(=O)(=O)C1CC([CH]CO)c2cnoc21 + [H] (hydrogen atom) | 99.8 |
| C-H | [CH2]P(C)CCS(=O)(=O)C1CC(CCO)c2cnoc21 + [H] (hydrogen atom) | 98.1 |
| C-H | CP(C)C[CH]S(=O)(=O)C1CC(CCO)c2cnoc21 + [H] (hydrogen atom) | 97.1 |
| C-H | CP(C)CCS(=O)(=O)C1[CH]C(CCO)c2cnoc21 + [H] (hydrogen atom) | 96.8 |
| C-H | CP(C)CCS(=O)(=O)C1CC(C[CH]O)c2cnoc21 + [H] (hydrogen atom) | 96.2 |
| C-O | [CH2]CC1CC(S(=O)(=O)CCP(C)C)c2oncc21 + [OH] (hydroxyl radical) | 95.0 |
| C-H | CP(C)[CH]CS(=O)(=O)C1CC(CCO)c2cnoc21 + [H] (hydrogen atom) | 92.6 |
| C-H | CP(C)CCS(=O)(=O)[C]1CC(CCO)c2cnoc21 + [H] (hydrogen atom) | 89.4 |
| C-C | [CH2]P(C)C + [CH2]S(=O)(=O)C1CC(CCO)c2cnoc21 | 88.9 |
| C-C | [CH2]C1CC(S(=O)(=O)CCP(C)C)c2oncc21 + [CH2]O | 88.2 |
| C-H | CP(C)CCS(=O)(=O)C1C[C](CCO)c2cnoc21 + [H] (hydrogen atom) | 86.8 |
| C-C | CP(C)CCS(=O)(=O)C1C[CH]c2cnoc21 + [CH2]CO | 82.8 |
| C-P | [CH3] (methyl radical) + C[P]CCS(=O)(=O)C1CC(CCO)c2cnoc21 | 75.8 |
| C-P | C[P]C + [CH2]CS(=O)(=O)C1CC(CCO)c2cnoc21 | 73.5 |
| C-S | [CH2]CP(C)C + O=[S](=O)C1CC(CCO)c2cnoc21 | 73.4 |
| C-S | CP(C)CC[S](=O)=O + OCCC1C[CH]c2oncc21 | 59.8 |